Proton affinity by substituent (computed, isolated molecules, 298.15 K, machine-learned potential, ±2 kJ/mol):

substituent: molecule, product, proton affinity (kJ/mol)
- cyano: N#CCC(=O)Nc1cccc(CO)c1, N#CCC(=[OH+])Nc1cccc(CO)c1, 856.1
- nitro: O=C(C[N+](=O)[O-])Nc1cccc(CO)c1, O=[N+]([O-])CC(=[OH+])Nc1cccc(CO)c1, 859.6
- chloro: O=C(CCl)Nc1cccc(CO)c1, OCc1cccc(NC(=[OH+])CCl)c1, 871.2
- trifluoromethyl: O=C(CC(F)(F)F)Nc1cccc(CO)c1, OCc1cccc(NC(=[OH+])CC(F)(F)F)c1, 880.5
- fluoro: O=C(CF)Nc1cccc(CO)c1, OCc1cccc(NC(=[OH+])CF)c1, 882.3
- bromo: O=C(CBr)Nc1cccc(CO)c1, OCc1cccc(NC(=[OH+])CBr)c1, 882.9
- methylsulfonyl: CS(=O)(=O)CC(=O)Nc1cccc(CO)c1, CS(=O)(=O)CC(=[OH+])Nc1cccc(CO)c1, 884.9
- mercapto: O=C(CS)Nc1cccc(CO)c1, OCc1cccc(NC(=[OH+])CS)c1, 895.7
- methylthio: CSCC(=O)Nc1cccc(CO)c1, CSCC(=[OH+])Nc1cccc(CO)c1, 899.1
- formyl: O=CCC(=O)Nc1cccc(CO)c1, O=CCC(=[OH+])Nc1cccc(CO)c1, 900.4
- ethynyl: C#CCC(=O)Nc1cccc(CO)c1, C#CCC(=[OH+])Nc1cccc(CO)c1, 904.1
- vinyl: C=CCC(=O)Nc1cccc(CO)c1, C=CCC(=[OH+])Nc1cccc(CO)c1, 908.5
- hydroxy: O=C(CO)Nc1cccc(CO)c1, OCC(=[OH+])Nc1cccc(CO)c1, 909.2
- methoxy: COCC(=O)Nc1cccc(CO)c1, COCC(=[OH+])Nc1cccc(CO)c1, 910.3
- isopropyl: CC(C)CC(=O)Nc1cccc(CO)c1, CC(C)CC(=[OH+])Nc1cccc(CO)c1, 910.5
- H: CC(=O)Nc1cccc(CO)c1, CC(=[OH+])Nc1cccc(CO)c1, 910.5
- acetoxy: CC(=O)OCC(=O)Nc1cccc(CO)c1, CC(=O)OCC(=[OH+])Nc1cccc(CO)c1, 910.8
- carboxy: O=C(O)CC(=O)Nc1cccc(CO)c1, O=C(O)CC(=[OH+])Nc1cccc(CO)c1, 914.0
- methyl: CCC(=O)Nc1cccc(CO)c1, CCC(=[OH+])Nc1cccc(CO)c1, 914.1
- tert-butyl: CC(C)(C)CC(=O)Nc1cccc(CO)c1, CC(C)(C)CC(=[OH+])Nc1cccc(CO)c1, 914.9
- phenyl: O=C(Cc1ccccc1)Nc1cccc(CO)c1, OCc1cccc(NC(=[OH+])Cc2ccccc2)c1, 915.4
- ethyl: CCCC(=O)Nc1cccc(CO)c1, CCCC(=[OH+])Nc1cccc(CO)c1, 916.9
- methoxycarbonyl: COC(=O)CC(=O)Nc1cccc(CO)c1, COC(=O)CC(=[OH+])Nc1cccc(CO)c1, 919.2
- cyclopropyl: O=C(CC1CC1)Nc1cccc(CO)c1, OCc1cccc(NC(=[OH+])CC2CC2)c1, 920.8
- acetyl: CC(=O)CC(=O)Nc1cccc(CO)c1, CC(=O)CC(=[OH+])Nc1cccc(CO)c1, 925.3
- hydroxymethyl: O=C(CCO)Nc1cccc(CO)c1, OCCC(=[OH+])Nc1cccc(CO)c1, 926.6
- carbamoyl: NC(=O)CC(=O)Nc1cccc(CO)c1, NC(=O)CC(=[OH+])Nc1cccc(CO)c1, 927.9
- amino: NCC(=O)Nc1cccc(CO)c1, NCC(=[OH+])Nc1cccc(CO)c1, 930.1
- dimethylamino: CN(C)CC(=O)Nc1cccc(CO)c1, CN(C)CC(=[OH+])Nc1cccc(CO)c1, 931.5
- acetamido: CC(=O)NCC(=O)Nc1cccc(CO)c1, CC(=O)NCC(=[OH+])Nc1cccc(CO)c1, 937.3
- aminomethyl: NCCC(=O)Nc1cccc(CO)c1, NCCC(=[OH+])Nc1cccc(CO)c1, 958.3